# Vibrations of CO[C@@H](F)S/C(=C\B(O)O/C=C/c1cccnn1)c1ncsn1, C12H12BFN4O3S2, calculated (gas phase, harmonic)

Vibrational wavenumbers, cm⁻¹: 15, 17, 22, 28, 42, 50, 61, 77, 89, 92, 100, 140, 168, 178, 188, 194, 228, 236, 266, 273, 303, 358, 372, 376, 391, 430, 445, 500, 539, 548, 589, 621, 636, 640, 643, 670, 680, 708, 754, 762, 786, 805, 815, 846, 858, 874, 874, 888, 909, 931, 948, 950, 980, 1003, 1006, 1031, 1040, 1064, 1068, 1116, 1149, 1172, 1177, 1187, 1206, 1233, 1240, 1247, 1275, 1308, 1325, 1325, 1348, 1368, 1398, 1419, 1421, 1436, 1473, 1481, 1499, 1508, 1514, 1590, 1627, 1633, 1712, 3053, 3135, 3156, 3168, 3172, 3186, 3189, 3197, 3213, 3221, 3232, 3690
Zero-point energy: 646.6 kJ/mol
Entropy at 298.15 K (vibrations below 60 cm^-1 counted as 60): 671.1 J/(mol K)
Rotational constants (GHz): 0.417, 0.077, 0.067